## Computed conformers (isolated molecules, atoms numbered as in the SMILES, hydrogens last, ±0.1 kcal/mol)

### C[Si](C)(CO)C1CSCSC1

conformer,shape,relative energy (kcal/mol)
1,C1-Si2-C4-O5 66°; Si2-C4-O5-H20 -176°; C1-Si2-C6-C7 -168°; Si2 on C6 equatorial,0.00
2,C1-Si2-C4-O5 54°; Si2-C4-O5-H20 -179°; C1-Si2-C6-C7 71°; Si2 on C6 equatorial,0.33
3,C1-Si2-C4-O5 -62°; Si2-C4-O5-H20 180°; C1-Si2-C6-C7 67°; Si2 on C6 equatorial,0.89
4,C1-Si2-C4-O5 -60°; Si2-C4-O5-H20 180°; C1-Si2-C6-C7 -56°; Si2 on C6 equatorial,0.96
5,C1-Si2-C4-O5 179°; Si2-C4-O5-H20 64°; C1-Si2-C6-C7 -66°; Si2 on C6 equatorial,1.42

### N#C[C@H]1C[C@@H](Br)OC1=O

conformer,shape,relative energy (kcal/mol)
1,differs in other angles,0.00
2,differs in other angles,1.01